## Tautomers, calculated (isolated molecules, 298.15 K, from a machine-learned potential, ±1.7 kJ/mol)

tautomer A,tautomer B,ΔH (A to B) (kJ/mol),ΔG (A to B) (kJ/mol)
O=CC=CC=CCCO,OC=CC=CC=CCO,37,36
O=CC=CC=CCCO,O=CCC=CC=CCO,20,18
O=[N+]([O-])C=CC=CCl,[O-][N+](O)=C=CC=CCl,169,166
O=[N+]([O-])C=CC=COc1ccccc1,[O-][N+](O)=C=CC=COc1ccccc1,168,165